**Bonds broken and formed, computed (gas phase, 298.15 K, bond dissociation enthalpies in kJ/mol, machine-learned potential, ±2 kJ/mol)**

O=C(S)CCCO + BrBr -> O=C(S)CBr + OCCBr; broken C-C in O=C(S)CCCO 360.1, Br-Br in BrBr 192.5; formed C-Br in O=C(S)CBr 260.0, C-Br in OCCBr 302.7; ΔH 552.6 - 562.7 = -10.1 kJ/mol